Calculated enthalpies of isomers of C7H12O2 (gas phase, 298.15 K, machine-learned potential, ±0.018 eV)

isomer: ΔH relative to the lowest isomer listed (eV)
C=CCC(C)(C)C(=O)O: 0.000
C=CC(C)(C)CC(=O)O: 0.021
C=C(C)[C@H](C)OC(C)=O: 0.198
C=CC[C@H](C)OC(C)=O: 0.271